Calculated deprotonation enthalpy by substituent (isolated molecules, 298.15 K, machine-learned potential, ±0.7 kcal/mol):

{"substituent": "chloro", "molecule": "O=C(NC(Cl)Cc1ccccc1)c1ccccc1", "product": "O=C([N-]C(Cl)Cc1ccccc1)c1ccccc1", "deprotonation_enthalpy_kcal_per_mol": 341.3}
{"substituent": "mercapto", "molecule": "O=C(NC(S)Cc1ccccc1)c1ccccc1", "product": "O=C([N-]C(S)Cc1ccccc1)c1ccccc1", "deprotonation_enthalpy_kcal_per_mol": 341.6}
{"substituent": "fluoro", "molecule": "O=C(NC(F)Cc1ccccc1)c1ccccc1", "product": "O=C([N-]C(F)Cc1ccccc1)c1ccccc1", "deprotonation_enthalpy_kcal_per_mol": 343.2}
{"substituent": "hydroxy", "molecule": "O=C(NC(O)Cc1ccccc1)c1ccccc1", "product": "O=C([N-]C(O)Cc1ccccc1)c1ccccc1", "deprotonation_enthalpy_kcal_per_mol": 343.4}
{"substituent": "amino", "molecule": "NC(Cc1ccccc1)NC(=O)c1ccccc1", "product": "NC(Cc1ccccc1)[N-]C(=O)c1ccccc1", "deprotonation_enthalpy_kcal_per_mol": 346.7}
{"substituent": "methyl", "molecule": "CC(Cc1ccccc1)NC(=O)c1ccccc1", "product": "CC(Cc1ccccc1)[N-]C(=O)c1ccccc1", "deprotonation_enthalpy_kcal_per_mol": 348.9}
{"substituent": "H", "molecule": "O=C(NCCc1ccccc1)c1ccccc1", "product": "O=C([N-]CCc1ccccc1)c1ccccc1", "deprotonation_enthalpy_kcal_per_mol": 350.5}